# Reaction enthalpies from bond strengths, computed (gas phase, 298.15 K, bond dissociation enthalpies in kcal/mol, machine-learned potential, ±0.5 kcal/mol)

Oc1cc(OC(F)(F)F)ccn1 + [H][H] -> O + FC(F)(F)Oc1ccncc1; broken O-C in Oc1cc(OC(F)(F)F)ccn1 115.5, H-H in [H][H] 104.1; formed O-H in O 118.6, C-H in FC(F)(F)Oc1ccncc1 107.8; ΔH 219.6 - 226.4 = -6.8 kcal/mol

Oc1cc(Oc2ccccc2)ccn1 + C -> COc1ccccc1 + Oc1ccccn1; broken O-C in Oc1cc(Oc2ccccc2)ccn1 82.4, C-H in C 104.7; formed O-C in COc1ccccc1 65.0, C-H in Oc1ccccn1 112.5; ΔH 187.1 - 177.5 = 9.6 kcal/mol

C#CCCP[Si](C)(C)C + [H][H] -> CCP[Si](C)(C)C + C#C; broken C-C in C#CCCP[Si](C)(C)C 123.3, H-H in [H][H] 104.1; formed C-H in CCP[Si](C)(C)C 99.6, C-H in C#C 133.2; ΔH 227.4 - 232.8 = -5.4 kcal/mol